Computed tautomers (isolated molecules, 298.15 K, ±0.2 to 0.6 kcal/mol)

tautomer A,tautomer B,ΔH (A to B) (kcal/mol),ΔG (A to B) (kcal/mol),B at equilibrium (%)
C=CCNC(=O)NCBr,C=CCNC(O)=NCBr,13.7,13.8,<1
C=CCNC(=O)NCBr,C=CCN=C(O)NCBr,15.3,15.9,<1
Nc1nccc(F)n1,N=c1nc(F)cc[nH]1,15.9,15.9,<1
Nc1nccc(F)n1,N=c1nccc(F)[nH]1,22.9,22.7,<1
Oc1cccc(C2CC2)n1,O=c1cccc(C2CC2)[nH]1,0.8,0.7,24
Oc1cccc(C2CC2)n1,OC1=NC(=C2CC2)C=CC1,32.1,31.4,<1
Oc1cccc(C2CC2)n1,O=C1CC=CC(=C2CC2)N1,21.9,20.8,<1
Oc1cccc(C2CC2)n1,OC1=CC=CC(=C2CC2)N1,38.3,36.9,<1
CC(=N)CF,CC(N)=CF,2.5,2.8,<1
CC(=N)CF,C=C(N)CF,3.6,3.9,<1
CC(=O)CC=CC(=O)CCC(=O)O,CC(O)=CC=CC(=O)CCC(=O)O,4.2,4.3,<1
CC(=O)CC=CC(=O)CCC(=O)O,CC(O)=CCC=C(O)C=CC(=O)O,16.4,17.5,<1
CC(=O)CC=CC(=O)CCC(=O)O,CC(O)=CC=CC(=O)CC=C(O)O,25.7,26.9,<1
CC(=O)CC=CC(=O)CCC(=O)O,C=C(O)CC=CC(O)=CCC(=O)O,19.0,20.3,<1
O=C1CCC(Cl)CC1Cl,OC1=CCC(Cl)CC1Cl,7.9,8.1,<1
O=C1CCC(Cl)CC1Cl,OC1=C(Cl)CC(Cl)CC1,4.6,4.7,<1
O=CCCS,OC=CCS,7.8,7.9,<1
CNc1nnc(NO)s1,CN=c1[nH][nH]c(=NO)s1,9.4,9.2,<1
CNc1nnc(NO)s1,CN=c1[nH]nc(NO)s1,4.6,3.9,<1
CNc1nnc(NO)s1,CNc1n[nH]c(=NO)s1,-1.0,-0.8,79